A relaxed molecule: computed positions (Å); atoms in no particular order

31
C12H15NO3
H 0.674 -2.530 2.794
C 1.226 -1.025 1.383
O -1.325 1.760 -2.250
C -1.903 0.125 -0.613
C 1.493 -1.944 2.402
N 5.105 -1.466 2.912
H -2.484 3.381 -2.998
H -0.135 1.104 0.135
H -4.868 2.097 -3.680
H 5.301 -2.338 3.373
C -2.200 1.098 -1.723
C 3.831 -1.344 2.382
O -1.064 -1.581 1.344
H -4.047 0.214 -2.308
O -3.429 3.413 -3.175
H -2.547 0.360 0.237
C -3.644 1.217 -2.152
H -3.254 1.635 -4.222
C -3.818 2.073 -3.395
H 0.186 -0.106 -1.069
C -0.167 -0.896 0.886
C 2.773 -2.102 2.897
H 2.110 0.453 0.087
C 2.282 -0.266 0.876
C -0.446 0.115 -0.206
H -2.220 -0.870 -0.934
H -4.204 1.651 -1.319
H 2.965 -2.815 3.690
C 3.569 -0.420 1.366
H 4.377 0.177 0.965
H 5.855 -1.167 2.314

SMILES: Nc1ccc(C(=O)CCC(=O)CCO)cc1